Bond strengths (calculated, gas phase, 298.15 K, from a machine-learned potential, ±0.6 kcal/mol):

**FC(F)(F)c1cscc1-c1ccccc1**

{"bond": "C-F", "radicals_formed": "[F] (fluorine atom) + F[C](F)c1cscc1-c1ccccc1", "bond_dissociation_enthalpy_kcal_per_mol": 121.4}
{"bond": "C-C", "radicals_formed": "F[C](F)F + [c]1cscc1-c1ccccc1", "bond_dissociation_enthalpy_kcal_per_mol": 111.0}
{"bond": "C-C", "radicals_formed": "FC(F)(F)c1[c]csc1 + [c]1ccccc1 (phenyl radical)", "bond_dissociation_enthalpy_kcal_per_mol": 120.3}
{"bond": "C-H", "radicals_formed": "FC(F)(F)c1[c]scc1-c1ccccc1 + [H] (hydrogen atom)", "bond_dissociation_enthalpy_kcal_per_mol": 119.0}
{"bond": "C-H", "radicals_formed": "FC(F)(F)c1cs[c]c1-c1ccccc1 + [H] (hydrogen atom)", "bond_dissociation_enthalpy_kcal_per_mol": 118.6}
{"bond": "C-H", "radicals_formed": "FC(F)(F)c1cscc1-c1[c]cccc1 + [H] (hydrogen atom)", "bond_dissociation_enthalpy_kcal_per_mol": 113.0}
{"bond": "C-H", "radicals_formed": "FC(F)(F)c1cscc1-c1c[c]ccc1 + [H] (hydrogen atom)", "bond_dissociation_enthalpy_kcal_per_mol": 112.8}
{"bond": "C-H", "radicals_formed": "FC(F)(F)c1cscc1-c1cc[c]cc1 + [H] (hydrogen atom)", "bond_dissociation_enthalpy_kcal_per_mol": 113.0}

**FC(F)(F)c1cscc1C(F)(F)F**

{"bond": "C-F", "radicals_formed": "[F] (fluorine atom) + F[C](F)c1cscc1C(F)(F)F", "bond_dissociation_enthalpy_kcal_per_mol": 119.8}
{"bond": "C-C", "radicals_formed": "F[C](F)F + FC(F)(F)c1[c]csc1", "bond_dissociation_enthalpy_kcal_per_mol": 110.7}
{"bond": "C-H", "radicals_formed": "FC(F)(F)c1[c]scc1C(F)(F)F + [H] (hydrogen atom)", "bond_dissociation_enthalpy_kcal_per_mol": 119.8}

**FC(F)(F)c1cscc1C1CC1**

{"bond": "C-F", "radicals_formed": "[F] (fluorine atom) + F[C](F)c1cscc1C1CC1", "bond_dissociation_enthalpy_kcal_per_mol": 121.0}
{"bond": "C-C", "radicals_formed": "F[C](F)F + [c]1cscc1C1CC1", "bond_dissociation_enthalpy_kcal_per_mol": 112.6}
{"bond": "C-C", "radicals_formed": "FC(F)(F)c1[c]csc1 + [CH]1CC1", "bond_dissociation_enthalpy_kcal_per_mol": 116.6}
{"bond": "C-H", "radicals_formed": "FC(F)(F)c1[c]scc1C1CC1 + [H] (hydrogen atom)", "bond_dissociation_enthalpy_kcal_per_mol": 118.9}
{"bond": "C-H", "radicals_formed": "FC(F)(F)c1cs[c]c1C1CC1 + [H] (hydrogen atom)", "bond_dissociation_enthalpy_kcal_per_mol": 118.2}
{"bond": "C-H", "radicals_formed": "FC(F)(F)c1cscc1[C]1CC1 + [H] (hydrogen atom)", "bond_dissociation_enthalpy_kcal_per_mol": 98.2}
{"bond": "C-H", "radicals_formed": "FC(F)(F)c1cscc1C1[CH]C1 + [H] (hydrogen atom)", "bond_dissociation_enthalpy_kcal_per_mol": 108.7}

**FC(F)(F)c1cscc1Cc1ccccc1**

{"bond": "C-F", "radicals_formed": "[F] (fluorine atom) + F[C](F)c1cscc1Cc1ccccc1", "bond_dissociation_enthalpy_kcal_per_mol": 121.1}
{"bond": "C-C", "radicals_formed": "F[C](F)F + [c]1cscc1Cc1ccccc1", "bond_dissociation_enthalpy_kcal_per_mol": 113.5}
{"bond": "C-C", "radicals_formed": "FC(F)(F)c1[c]csc1 + [CH2]c1ccccc1 (benzyl radical)", "bond_dissociation_enthalpy_kcal_per_mol": 95.7}
{"bond": "C-C", "radicals_formed": "[CH2]c1cscc1C(F)(F)F + [c]1ccccc1 (phenyl radical)", "bond_dissociation_enthalpy_kcal_per_mol": 92.3}
{"bond": "C-H", "radicals_formed": "FC(F)(F)c1[c]scc1Cc1ccccc1 + [H] (hydrogen atom)", "bond_dissociation_enthalpy_kcal_per_mol": 118.8}
{"bond": "C-H", "radicals_formed": "FC(F)(F)c1cs[c]c1Cc1ccccc1 + [H] (hydrogen atom)", "bond_dissociation_enthalpy_kcal_per_mol": 118.9}
{"bond": "C-H", "radicals_formed": "FC(F)(F)c1cscc1[CH]c1ccccc1 + [H] (hydrogen atom)", "bond_dissociation_enthalpy_kcal_per_mol": 83.8}
{"bond": "C-H", "radicals_formed": "FC(F)(F)c1cscc1Cc1[c]cccc1 + [H] (hydrogen atom)", "bond_dissociation_enthalpy_kcal_per_mol": 112.9}
{"bond": "C-H", "radicals_formed": "FC(F)(F)c1cscc1Cc1c[c]ccc1 + [H] (hydrogen atom)", "bond_dissociation_enthalpy_kcal_per_mol": 112.7}
{"bond": "C-H", "radicals_formed": "FC(F)(F)c1cscc1Cc1cc[c]cc1 + [H] (hydrogen atom)", "bond_dissociation_enthalpy_kcal_per_mol": 113.0}

**FC(F)(F)c1cscc1S**

{"bond": "C-F", "radicals_formed": "[F] (fluorine atom) + F[C](F)c1cscc1S", "bond_dissociation_enthalpy_kcal_per_mol": 120.8}
{"bond": "C-C", "radicals_formed": "F[C](F)F + Sc1[c]csc1", "bond_dissociation_enthalpy_kcal_per_mol": 112.9}
{"bond": "C-S", "radicals_formed": "FC(F)(F)c1[c]csc1 + [SH] (sulfanyl radical)", "bond_dissociation_enthalpy_kcal_per_mol": 90.2}
{"bond": "C-H", "radicals_formed": "FC(F)(F)c1[c]scc1S + [H] (hydrogen atom)", "bond_dissociation_enthalpy_kcal_per_mol": 118.9}
{"bond": "C-H", "radicals_formed": "FC(F)(F)c1cs[c]c1S + [H] (hydrogen atom)", "bond_dissociation_enthalpy_kcal_per_mol": 119.2}
{"bond": "S-H", "radicals_formed": "FC(F)(F)c1cscc1[S] + [H] (hydrogen atom)", "bond_dissociation_enthalpy_kcal_per_mol": 80.0}

**Fc1ccsc1**

{"bond": "C-F", "radicals_formed": "[F] (fluorine atom) + [c]1ccsc1", "bond_dissociation_enthalpy_kcal_per_mol": 125.5}
{"bond": "C-H", "radicals_formed": "Fc1[c]csc1 + [H] (hydrogen atom)", "bond_dissociation_enthalpy_kcal_per_mol": 117.2}
{"bond": "C-H", "radicals_formed": "Fc1c[c]sc1 + [H] (hydrogen atom)", "bond_dissociation_enthalpy_kcal_per_mol": 117.9}
{"bond": "C-H", "radicals_formed": "Fc1[c]scc1 + [H] (hydrogen atom)", "bond_dissociation_enthalpy_kcal_per_mol": 120.3}